Deprotonation enthalpies, calculated (isolated molecules, 298.15 K, ±0.02 eV)

c1nncc2[nH]ncc12:

| ion formed | atom | deprotonation enthalpy (eV) |
| --- | --- | --- |
| c1nncc2[n-]ncc12 | N | 14.415 |

c1nncc2[nH]nnc12:

| ion formed | atom | deprotonation enthalpy (eV) |
| --- | --- | --- |
| c1nncc2[n-]nnc12 | N | 13.887 |

c1nncn1CNC1CNCC2CNCCCC21:

| ion formed | atom | deprotonation enthalpy (eV) |
| --- | --- | --- |
| c1nncn1CNC1C[N-]CC2CNCCCC21 | N | 16.329 |
| c1nncn1CNC1CNCC2C[N-]CCCC21 | N | 16.496 |

c1nnnc2[nH]ncc12:

| ion formed | atom | deprotonation enthalpy (eV) |
| --- | --- | --- |
| c1nnnc2[n-]ncc12 | N | 14.308 |